# Effects of one substituent, calculated (gas phase, 298.15 K, machine-learned potential, ±0.5 kcal/mol)

## Bond dissociation enthalpy

substituent: molecule | product | bond dissociation enthalpy (kcal/mol)
bromo: C#CCC(N)CBr | C#CC[C](N)CBr + [H] | 85.2
tert-butyl: C#CCC(N)CC(C)(C)C | C#CC[C](N)CC(C)(C)C + [H] | 90.7
benzyl: C#CCC(N)CCc1ccccc1 | C#CC[C](N)CCc1ccccc1 + [H] | 91.7
hydroxymethyl: C#CCC(N)CCO | C#CC[C](N)CCO + [H] | 91.8
methoxycarbonyl: C#CCC(N)CC(=O)OC | C#CC[C](N)CC(=O)OC + [H] | 91.9
carboxy: C#CCC(N)CC(=O)O | C#CC[C](N)CC(=O)O + [H] | 92.4
ethynyl: C#CCC(N)CC#C | C#CC[C](N)CC#C + [H] | 93.0
hydroxy: C#CCC(N)CO | C#CC[C](N)CO + [H] | 93.1

substituent: molecule | product | bond dissociation enthalpy (kcal/mol)
carbamoyl: NC(=O)CC(=O)OC(=O)CCF | NC(=O)[CH]C(=O)OC(=O)CCF + [H] | 92.3
methyl: CCC(=O)OC(=O)CCF | C[CH]C(=O)OC(=O)CCF + [H] | 92.5
benzyl: O=C(CCF)OC(=O)CCc1ccccc1 | O=C([CH]Cc1ccccc1)OC(=O)CCF + [H] | 93.7
hydroxymethyl: O=C(CCO)OC(=O)CCF | O=C([CH]CO)OC(=O)CCF + [H] | 95.3
silyl: O=C(C[SiH3])OC(=O)CCF | O=C([CH][SiH3])OC(=O)CCF + [H] | 95.7
nitro: O=C(CCF)OC(=O)C[N+](=O)[O-] | O=C([CH][N+](=O)[O-])OC(=O)CCF + [H] | 96.8
H: CC(=O)OC(=O)CCF | [CH2]C(=O)OC(=O)CCF + [H] | 97.6

## Proton affinity

substituent: molecule | product | proton affinity (kcal/mol)
chloro: NC(=O)c1ccnc(Cl)c1 | NC(=O)c1cc[nH+]c(Cl)c1 | 213.4
formyl: NC(=O)c1ccnc(C=O)c1 | NC(=O)c1cc[nH+]c(C=O)c1 | 215.4
H: NC(=O)c1ccncc1 | NC(=O)c1cc[nH+]cc1 | 219.6
ethynyl: C#Cc1cc(C(N)=O)ccn1 | C#Cc1cc(C(N)=O)cc[nH+]1 | 220.2
acetoxy: CC(=O)Oc1cc(C(N)=O)ccn1 | CC(=O)Oc1cc(C(N)=O)cc[nH+]1 | 222.0
amino: NC(=O)c1ccnc(N)c1 | NC(=O)c1cc[nH+]c(N)c1 | 223.9
ethyl: CCc1cc(C(N)=O)ccn1 | CCc1cc(C(N)=O)cc[nH+]1 | 225.1
benzyl: NC(=O)c1ccnc(Cc2ccccc2)c1 | NC(=O)c1cc[nH+]c(Cc2ccccc2)c1 | 228.9